Calculated isomers (isolated molecules, 298.15 K)

C4H11NO2Si (±1.5 kJ/mol):

isomer: relative enthalpy (kJ/mol)
- C[Si](C)(C)NC(=O)O: 0
- NCC[SiH2]CC(=O)O: 225
- COC[SiH2]NC(C)=O: 234
- CC(=O)NC[SiH2]CO: 271
- COC(=O)C[SiH2]CN: 276

C10H9NO4S (±3 kJ/mol):

- O=C(/C=C(\O)S)Cc1ccc([N+](=O)[O-])cc1: 0
- O=C(/C=C/c1ccc([N+](=O)[O-])cc1)OCS: 17

C4H8FNO4S (±2 kJ/mol):

- CS(=O)(=O)CNC(=O)OCF: 0
- CS(=O)(=O)OCC(=O)NCF: 15
- CS(=O)(=O)COC(=O)NCF: 16
- COC(=O)CS(=O)(=O)NCF: 32
- CC(=O)OCNS(=O)(=O)CF: 45
- COC(=O)CNS(=O)(=O)CF: 68

C12H14S2 (±1 kJ/mol):

- C=C[C@@H](S/C=C/c1cccs1)C(=C)C: 0
- C=C[C@@H](S/C=C\c1cccs1)C(=C)C: 1

C9H17F2PS (±1 kJ/mol):

- CC[P@@](C)[C@H]1CCC[C@@H](C(F)F)S1: 0
- CC[P@@](C)[C@H]1CCC[C@H](C(F)F)S1: 1
- CC[P@@](C)[C@@H]1CCC[C@@H](C(F)F)S1: 2
- CC[P@@](C)[C@@H]1CCC[C@H](C(F)F)S1: 2

C11H20BNO3Si (±1.1 kJ/mol):

- C[Si](C)(C)[C@@H]1C[C@H](B(O)O)[C@@H](C=O)C[C@@H]1C#N: 0
- C[Si](C)(C)[C@@H]1C[C@@H](B(O)O)[C@@H](C=O)C[C@@H]1C#N: 2
- C[Si](C)(C)[C@@H]1C[C@@H](B(O)O)[C@H](C=O)C[C@@H]1C#N: 6
- C[Si](C)(C)[C@@H]1C[C@@H](B(O)O)[C@H](C=O)C[C@H]1C#N: 12